Reaction thermochemistry, computed (isolated molecules, 298.15 K, ±1 kcal/mol):

reaction	type	reaction enthalpy (kcal/mol)
O=C(NC12CCCCC1CNCC2)c1cc([N+](=O)[O-])ncn1 + O (water) ⇌ O=C(NC12CCCCC1CNCC2)c1ccncn1 + O[N+](=O)[O-] (nitric acid)	reverse of the nitration of the aromatic ring with nitric acid	18.5
O=C(NC12CCCCC1CNCC2)c1ccnc([N+](=O)[O-])n1 + O (water) ⇌ O=C(NC12CCCCC1CNCC2)c1ccncn1 + O[N+](=O)[O-] (nitric acid)	reverse of the nitration of the aromatic ring with nitric acid	22.2
NC12CCCCC1CNCC2 + O=C(O)c1ccncn1 ⇌ O=C(NC12CCCCC1CNCC2)c1ccncn1 + O (water)	reverse of the hydrolysis of the C(=O)-N bond	-11.9
O=C(NC12CCNC1CCCO2)c1cnnc([N+](=O)[O-])n1 + O (water) ⇌ O=C(NC12CCNC1CCCO2)c1cnncn1 + O[N+](=O)[O-] (nitric acid)	reverse of the nitration of the aromatic ring with nitric acid	23.7
Cc1cnncn1 + O=CNC12CCNC1CCCO2 ⇌ O=C(NC12CCNC1CCCO2)c1cnncn1 + C (methane)	reverse of the exchange of groups with methane	-6.2
O=C(NC12CCNC1CCCO2)c1ncnnc1Cl + Cl (hydrogen chloride) ⇌ O=C(NC12CCNC1CCCO2)c1cnncn1 + ClCl (chlorine)	reverse of the chlorination of the aromatic ring	25.0
O=C(NC12CCNC1CC(Cl)CO2)c1cnncn1 + Cl (hydrogen chloride) ⇌ O=C(NC12CCNC1CCCO2)c1cnncn1 + ClCl (chlorine)	reverse of the chlorination of a saturated carbon	32.5
O=C(NC12CCNC1C(Cl)CNC2)C1CS1 + Cl (hydrogen chloride) ⇌ O=C(NC12CCNC1CCNC2)C1CS1 + ClCl (chlorine)	reverse of the chlorination of a saturated carbon	32.1
O=C(NC12CNCCC1NCC2Cl)C1CS1 + Cl (hydrogen chloride) ⇌ O=C(NC12CCNC1CCNC2)C1CS1 + ClCl (chlorine)	reverse of the chlorination of a saturated carbon	30.2
O=C(NC12CCNC1CCNC2)C1CS1=O + O (water) ⇌ O=C(NC12CCNC1CCNC2)C1CS1 + OO (hydrogen peroxide)	reverse of the oxidation of the sulfur atom with hydrogen peroxide	49.1
CC1CS1 + O=CNC12CCNC1CCNC2 ⇌ O=C(NC12CCNC1CCNC2)C1CS1 + C (methane)	reverse of the exchange of groups with methane	-7.4
O=C(NC12NCCCC1CN2)c1ccnc(Oc2cc([N+](=O)[O-])on2)c1 + O (water) ⇌ O=C(NC12NCCCC1CN2)c1ccnc(Oc2ccon2)c1 + O[N+](=O)[O-] (nitric acid)	reverse of the nitration of the aromatic ring with nitric acid	18.4
O=C(NC12NCCC(Cl)C1CN2)c1ccnc(Oc2ccon2)c1 + Cl (hydrogen chloride) ⇌ O=C(NC12NCCCC1CN2)c1ccnc(Oc2ccon2)c1 + ClCl (chlorine)	reverse of the chlorination of a saturated carbon	32.2
NC12NCCCC1CN2 + O=C(O)c1ccnc(Oc2ccon2)c1 ⇌ O=C(NC12NCCCC1CN2)c1ccnc(Oc2ccon2)c1 + O (water)	reverse of the hydrolysis of the C(=O)-N bond	-4.8
O=C(NC12NCCCC1CN2)c1ccnc(Oc2cc(Cl)on2)c1 + Cl (hydrogen chloride) ⇌ O=C(NC12NCCCC1CN2)c1ccnc(Oc2ccon2)c1 + ClCl (chlorine)	reverse of the chlorination of the aromatic ring	23.9